# Isomers (computed, gas phase, 298.15 K)

## C13H23NOS (±0.3 kcal/mol)

isomer: enthalpy above the lowest of these (kcal/mol)
C1CCCC(OC[C@H]2CC[C@H]3S[C@H]3N2)CC1: 1.9
C1CCCC(OC[C@H]2CC[C@@H]3S[C@@H]3N2)CC1: 0.0

## C7H17BN2O2 (±0.5 kcal/mol)

NN[C@H]1CCCC[C@H](B(O)O)C1: 17.0
CN(C)[C@]1(B(O)O)CCCCN1: 8.4
CN[C@]1(B(O)O)NCCC[C@@H]1C: 1.3
NC[C@H]1CCCN(CB(O)O)C1: 0.0

## C6H8F3NO2 (±0.2 kcal/mol)

CCCC(=O)O/N=C\C(F)(F)F: 1.7
CCCC(=O)O/N=C/C(F)(F)F: 0.0

## C9H11NO (±0.2 kcal/mol)

C=C[C@H](C#N)O/C=C\C(=C)C: 2.1
C=C[C@H](C#N)O/C=C/C(=C)C: 0.0